# Computed isomers (gas phase, 298.15 K)

## C18H22N2OS (±4 kJ/mol)

isomer                                                 relative enthalpy (kJ/mol)
Cc1c(NO)cc2cnccc2c1C[C@@]12CCC[C@@H]1CCS2              0
C#C[C@@H]1CC[C@@H]2[C@H]1SCN[C@@H]2/C=C/c1c(CC)ccnc1O  84

## C5H6N2O3 (±0.8 kJ/mol)

isomer             relative enthalpy (kJ/mol)
COCC(=O)O/N=C\C#N  0
COCC(=O)O/N=C/C#N  2

## C11H13N (±0.9 kJ/mol)

isomer                       relative enthalpy (kJ/mol)
C=C[C@@H]1N[C@H]1Cc1ccccc1   1
C=C[C@@H]1N[C@@H]1Cc1ccccc1  0

## C9H12ClNO2 (±1 kJ/mol)

isomer                            relative enthalpy (kJ/mol)
NC[C@@H](O)[C@H](O)c1ccc(Cl)cc1   2
NC[C@@H](O)[C@@H](O)c1ccc(Cl)cc1  0

## C5H10ClNO (±0.8 kJ/mol)

isomer          relative enthalpy (kJ/mol)
CN(/C=C/O)CCCl  21
CN(/C=C\O)CCCl  0

## C8H6BrNO4 (±3 kJ/mol)

isomer                             relative enthalpy (kJ/mol)
CC(=O)Oc1ccc(Br)c([N+](=O)[O-])c1  0
CC(=O)Oc1cccc(Br)c1[N+](=O)[O-]    4

## C16H28BrNO2 (±1.3 kJ/mol)

isomer                                                   relative enthalpy (kJ/mol)
CC[C@@H]1CCC[C@@H](Br)[C@]1(CCC[C@H]1C[C@@H]1C(=O)O)NC   9
CC[C@@H]1CCC[C@@H](Br)[C@]1(CCC[C@@H]1C[C@@H]1C(=O)O)NC  29
CC[C@@H]1CCC[C@@H](Br)[C@]1(CCC[C@H]1C[C@H]1C(=O)O)NC    7
CC[C@@H]1CCC[C@@H](Br)[C@@]1(CCC[C@H]1C[C@@H]1C(=O)O)NC  0

## C14H13F2N5O3 (±4 kJ/mol)

isomer                                         relative enthalpy (kJ/mol)
Nc1cccc(C(=O)NC2(C(F)F)COC2)c1C(=O)c1cn[nH]n1  0
CC(=O)Nc1cc(NCc2cnnnc2)c(OC=O)c(C(F)F)c1       31